# Calculated conformers of CS[C@@]1(Cl)O[C@H](C)CC[C@@H](N)[C@@H]1C (gas phase, atoms numbered as in the SMILES, hydrogens last, ±0.4 kJ/mol)

conformer	shape	energy above the lowest (kJ/mol)
1	C1-S2-C3-Cl4 -58°; C9-C10-N11-H26 62°	0.00
2	C1-S2-C3-Cl4 -57°; C9-C10-N11-H26 -61°	3.41
3	C1-S2-C3-Cl4 -64°; C9-C10-N11-H26 66°	8.94
4	C1-S2-C3-Cl4 -71°; C9-C10-N11-H26 -166°	13.03
5	C1-S2-C3-Cl4 -70°; C9-C10-N11-H26 -173°	14.33